Bonds broken and formed (calculated, isolated molecules, 298.15 K, bond dissociation enthalpies in kJ/mol, ±2 kJ/mol):

Cc1cncc(C2CC2)c1 + F (hydrogen fluoride) -> CF (fluoromethane) + c1cncc(C2CC2)c1 (3-cyclopropylpyridine); broken C-C in Cc1cncc(C2CC2)c1 433.4, F-H in F (hydrogen fluoride) 570.3; formed C-F in CF (fluoromethane) 461.5, C-H in c1cncc(C2CC2)c1 (3-cyclopropylpyridine) 472.2; ΔH 1003.7 - 933.7 = 70.0 kJ/mol